## Computed geometry (gas phase, Å, at the energy minimum)

42
C14H22ClN3O2
N -1.68 1.07 1.92
H 0.94 -3.61 -0.47
H 0.64 -2.43 -1.75
C 0.19 -0.15 1.06
C 0.48 1.77 -1.03
H -2.94 -0.94 -1.53
H -4.17 2.20 -1.01
H -0.83 2.84 0.28
C 4.16 -1.29 0.07
H 5.10 -1.63 -0.36
H 3.00 -1.59 -1.73
C 0.15 -0.98 2.18
H 3.16 -3.01 -0.71
H -2.86 2.59 1.42
H 2.16 0.22 0.45
C 3.00 -1.93 -0.68
O -2.10 -0.51 -1.33
H 1.28 2.31 -0.51
O -3.35 2.97 0.68
H -3.62 0.99 0.16
H -1.98 2.72 -1.71
Cl -0.91 -1.78 4.54
H 0.88 -1.78 2.27
H -2.48 0.46 3.72
H 1.82 0.35 -1.94
H 4.15 -0.20 0.00
C -1.72 0.27 2.98
H -1.42 0.74 -2.65
H -0.28 -2.35 -0.25
C 0.95 0.34 -1.28
C 1.31 -0.32 0.04
C -0.77 0.87 0.96
H 4.13 -1.57 1.12
N 1.71 -1.73 -0.04
H 0.17 -0.24 -1.77
C -2.07 1.84 -1.07
H 0.33 2.30 -1.97
C -0.82 -0.77 3.14
C -0.79 1.85 -0.19
N -2.22 0.74 -2.03
C 0.70 -2.57 -0.67
C -3.38 1.95 -0.29
SMILES: CCN(C)[C@H]1CC[C@@H]([C@H](CO)NO)c2ncc(Cl)cc21

34
C9H17N3O4S
C -1.59 -0.72 -1.07
H -1.80 -1.56 -2.72
H 2.84 0.93 -1.21
H -3.11 0.17 2.39
O -2.38 0.14 -1.33
C -2.74 -0.47 1.59
C 2.00 1.30 -3.15
C -0.78 -0.88 0.21
N 0.76 0.50 -1.16
H 2.59 -0.15 0.74
H -2.79 -1.51 1.93
O -1.31 -1.74 -1.90
H 1.18 0.96 -3.78
N -1.37 -0.06 1.28
H 1.00 -1.46 -0.72
H -3.36 -0.33 0.72
S 1.06 0.71 2.28
H 1.69 -1.46 1.51
H 0.12 2.43 -1.63
H -0.55 1.77 -0.14
C 0.35 1.84 -0.74
H -1.13 0.85 3.10
C -0.62 0.14 2.46
H 1.12 2.36 -0.17
H 2.93 1.17 -3.70
H 1.87 2.37 -2.98
C 1.60 -0.48 1.04
H -0.82 -1.94 0.49
O -0.86 -0.98 4.55
O -0.31 -2.19 2.83
H 2.31 -0.52 -2.07
N -0.59 -1.13 3.37
C 0.68 -0.56 -0.18
C 2.04 0.52 -1.85
SMILES: CCN(C)[C@H]1CS[C@H]([N+](=O)[O-])N(C)[C@H]1C(=O)O